Reaction thermochemistry, computed (isolated molecules, 298.15 K, ±0.4 kcal/mol)

reaction	ΔH (kcal/mol)	ΔG (kcal/mol)
[O-][N+]#CCCO → C=CC#[N+][O-] + water, O	7.3	-3.5